## Reaction enthalpies from bond strengths (computed, isolated molecules, 298.15 K, bond dissociation enthalpies in kJ/mol, ±2 kJ/mol)

Fc1ccnc(Br)n1 + chlorine, ClCl → Fc1cc(Cl)nc(Br)n1 + hydrogen chloride, Cl; broken C-H in Fc1ccnc(Br)n1 455.7, Cl-Cl in chlorine, ClCl 242.0; formed C-Cl in Fc1cc(Cl)nc(Br)n1 388.4, H-Cl in hydrogen chloride, Cl 431.1; ΔH 697.7 - 819.5 = -121.8 kJ/mol

N#CCc1ncccn1 + hydrogen, [H][H] → pyrimidine, c1cncnc1 + acetonitrile, CC#N; broken C-C in N#CCc1ncccn1 388.9, H-H in hydrogen, [H][H] 435.4; formed C-H in pyrimidine, c1cncnc1 455.4, C-H in acetonitrile, CC#N 403.1; ΔH 824.3 - 858.5 = -34.2 kJ/mol